Calculated bonds broken and formed (gas phase, 298.15 K, bond dissociation enthalpies in kJ/mol, machine-learned potential, ±2 kJ/mol)

CS(=O)C=CCC(C)(C)C + ClCl -> Cl + CC(C)(C)CC=CS(=O)CCl
Broken: H-C in CS(=O)C=CCC(C)(C)C 427, Cl-Cl in ClCl 242
Formed: H-Cl in Cl 431, C-Cl in CC(C)(C)CC=CS(=O)CCl 343
ΔH = 669 - 774 = -105 kJ/mol

CC(C)CC=CCC=O + F -> CC(C)F + CC=CCC=O
Broken: C-C in CC(C)CC=CCC=O 308, F-H in F 570
Formed: C-F in CC(C)F 482, C-H in CC=CCC=O 366
ΔH = 878 - 848 = 30 kJ/mol